**Calculated electron affinities of radicals (gas phase, 298.15 K, from a machine-learned potential, ±0.4 kcal/mol)**

radical,anion,electron affinity (kcal/mol)
O=C1CC[C]1S,O=C1CC[C-]1S,42.6
O=C1[CH]CC1S,O=C1[CH-]CC1S,51.0
O=C1CCC1[S],O=C1CCC1[S-],57.2